## Geometry of NCC[C@@H](F)c1cccs1, C7H10FNS, calculated (gas phase, Å, at the energy minimum)

20
NCC[C@@H](F)c1cccs1 C7H10FNS
S 0.60 1.90 -1.12
H -0.90 0.48 2.67
N 0.13 -1.85 1.70
H 0.38 -0.55 -3.75
H -0.13 -2.06 0.75
H 0.22 1.55 1.81
H -1.18 -1.17 -1.72
H 0.80 -2.57 1.97
C 0.97 1.21 -2.65
H -1.80 -0.36 0.58
C -0.54 -0.30 -1.75
C 0.29 0.04 -2.85
H 1.47 -0.35 0.94
C -1.19 0.54 0.57
F -2.08 1.62 0.68
H 1.65 1.71 -3.31
H 1.33 -0.48 2.69
C -0.48 0.62 -0.74
C -0.28 0.57 1.78
C 0.76 -0.53 1.76

Rotational constants (GHz): 1.637, 0.849, 0.728